Calculated electron affinities of radicals (gas phase, 298.15 K, ±0.02 eV)

radical: anion, electron affinity (eV)
NCC[N]C(=O)OCS: NCC[N-]C(=O)OCS, 3.100
NCCNC(=O)OC[S]: NCCNC(=O)OC[S-], 2.444